Computed reaction energies (gas phase, 298.15 K, from a machine-learned potential, ±0.6 kcal/mol)

| reaction | type | reaction enthalpy (kcal/mol) | Gibbs energy of reaction (kcal/mol) | log10 K |
| --- | --- | --- | --- | --- |
| COC(=O)C=CCN + Br = COC(=O)CC(Br)CN | addition of hydrogen bromide to the C=C bond | -16.8 | -6.0 | 4.4 |
| COC(=O)C=CCN + C = CC=CC(=O)OC + CN | exchange of groups with methane | 4.0 | 1.9 | -1.4 |
| COC(=O)C=CCN + BrBr = COC(=O)C(Br)C(Br)CN | addition of bromine to the C=C bond | -25.7 | -13.8 | 10.2 |
| COC(=O)C=CCN + O = COC(=O)CC(O)CN | addition of water to the C=C bond | -12.8 | -0.9 | 0.6 |
| COC(=O)C=CCN + [H][H] = COC(=O)CCCN | hydrogenation of the C=C bond | -28.2 | -19.0 | 13.9 |
| COC(=O)C=CCN + ClCl = COC(=O)C=CC(N)Cl + Cl | chlorination of a saturated carbon | -33.7 | -33.0 | 24.2 |
| COC(=O)C=CCN + Cl = COC(=O)C(Cl)CCN | addition of hydrogen chloride to the C=C bond | -10.5 | 0.2 | -0.2 |
| COC(=O)C=CCN + Cl = COC(=O)CC(Cl)CN | addition of hydrogen chloride to the C=C bond | -14.7 | -3.8 | 2.8 |